# (MgS)18 clusters by shape (machine-learned potential, ±1.7 kJ/mol), computed

shape: stack of 6 rings of 6 atoms, block of 3 × 3 × 4 atoms, hollow cage, block of 2 × 3 × 6 atoms, stack of 3 rings of 12 atoms
neighbours per atom: 3.7, 4.2, 3.0, 4.0, 3.3
length × width × height (Å): 12.3 × 5.3 × 4.6, 7.7 × 5.4 × 5.4, 10.3 × 7.3 × 6.5, 12.4 × 5.3 × 3.1, 10.2 × 9.4 × 5.0
energy above the lowest of the shapes tried (kJ/mol): 0, 5, 115, 3, 446

Lowest (Å):
Mg (2.07, 0.00, 0.36); S (1.28, 2.19, 0.10); Mg (-1.02, 1.77, 0.35); S (-2.52, -0.01, 0.10); Mg (-1.00, -1.79, 0.35); S (1.29, -2.20, 0.10); S (2.66, 0.00, 2.67); Mg (1.16, 2.00, 2.60); S (-1.32, 2.29, 2.66); Mg (-2.29, -0.01, 2.59); S (-1.31, -2.31, 2.66); Mg (1.17, -2.00, 2.60); Mg (2.25, 0.00, 5.07); S (1.31, 2.28, 5.05); Mg (-1.13, 1.95, 5.06); S (-2.63, -0.01, 5.04); Mg (-1.11, -1.96, 5.06); S (1.33, -2.29, 5.05); S (2.63, 0.01, 7.49); Mg (1.12, 1.95, 7.47); S (-1.33, 2.28, 7.48); Mg (-2.25, -0.01, 7.46); S (-1.31, -2.29, 7.49); Mg (1.13, -1.95, 7.47); Mg (2.30, 0.01, 9.94); S (1.31, 2.30, 9.87); Mg (-1.17, 1.99, 9.94); S (-2.65, -0.01, 9.86); Mg (-1.15, -2.00, 9.94); S (1.33, -2.30, 9.87); S (2.53, 0.01, 12.43); Mg (1.01, 1.78, 12.18); S (-1.28, 2.19, 12.43); Mg (-2.06, -0.01, 12.18); S (-1.27, -2.20, 12.43); Mg (1.03, -1.78, 12.18)